**Geometry, computed (gas phase, Å, at the energy minimum)**

22
C9H8N4O
N 3.020 3.645 0.262
C -2.379 -2.162 -1.227
C 0.994 0.746 0.740
N 0.134 0.302 -0.196
C -1.636 -2.744 0.979
O 1.232 0.297 1.835
C -1.518 -1.075 -1.226
N 1.472 2.491 -0.919
C 2.608 2.625 0.979
C 2.296 3.517 -0.887
C -0.712 -0.821 -0.116
H -1.468 -0.420 -2.086
C -0.767 -1.658 0.996
N 1.681 1.918 0.295
H -3.113 -3.851 -0.120
H 0.112 0.850 -1.043
H 2.381 4.197 -1.715
C -2.442 -3.004 -0.121
H -2.998 -2.349 -2.092
H -1.678 -3.392 1.843
H 2.924 2.346 1.968
H -0.145 -1.460 1.853
SMILES: O=C(Nc1ccccc1)n1cncn1

17
C5H7FO3S
H 1.694 -2.747 0.290
C -1.831 0.502 -1.150
C 1.720 -0.646 0.576
H 0.851 1.873 0.527
C 0.334 1.144 -0.095
O -1.281 -0.096 -2.035
O -3.163 0.472 -0.959
O 0.497 -0.158 0.488
H -3.525 -0.096 -1.651
H 0.781 1.143 -1.087
H 2.605 -2.210 1.721
H -1.335 2.428 -0.451
H -1.609 1.261 0.829
C -1.149 1.396 -0.148
S 3.101 0.074 0.106
F 0.601 -2.287 1.910
C 1.709 -2.051 1.129
SMILES: O=C(O)CCOC(=S)CF